Bond strengths, computed (gas phase, 298.15 K, machine-learned potential, ±2 kJ/mol)

**2-carboxypyridine, O=C(O)c1ccccn1**

{"bond": "C-O", "radicals_formed": "O=[C]c1ccccn1 + hydroxyl radical, [OH]", "bond_dissociation_enthalpy_kj_per_mol": 472.6}
{"bond": "C-C", "radicals_formed": "O=[C]O + [c]1ccccn1", "bond_dissociation_enthalpy_kj_per_mol": 429.6}
{"bond": "O-H", "radicals_formed": "[O]C(=O)c1ccccn1 + hydrogen atom, [H]", "bond_dissociation_enthalpy_kj_per_mol": 472.2}
{"bond": "C-H", "radicals_formed": "O=C(O)c1[c]cccn1 + hydrogen atom, [H]", "bond_dissociation_enthalpy_kj_per_mol": 484.7}
{"bond": "C-H", "radicals_formed": "O=C(O)c1c[c]ccn1 + hydrogen atom, [H]", "bond_dissociation_enthalpy_kj_per_mol": 471.8}
{"bond": "C-H", "radicals_formed": "O=C(O)c1cc[c]cn1 + hydrogen atom, [H]", "bond_dissociation_enthalpy_kj_per_mol": 477.7}
{"bond": "C-H", "radicals_formed": "O=C(O)c1ccc[c]n1 + hydrogen atom, [H]", "bond_dissociation_enthalpy_kj_per_mol": 456.8}

**CC(C)n1ccc(F)n1**

{"bond": "C-C", "radicals_formed": "methyl radical, [CH3] + C[CH]n1ccc(F)n1", "bond_dissociation_enthalpy_kj_per_mol": 351.1}
{"bond": "C-N", "radicals_formed": "isopropyl radical, C[CH]C + FC1=N[N]C=C1", "bond_dissociation_enthalpy_kj_per_mol": 390.9}
{"bond": "C-F", "radicals_formed": "CC(C)n1cc[c]n1 + fluorine atom, [F]", "bond_dissociation_enthalpy_kj_per_mol": 542.1}
{"bond": "C-H", "radicals_formed": "[CH2]C(C)n1ccc(F)n1 + hydrogen atom, [H]", "bond_dissociation_enthalpy_kj_per_mol": 432.2}
{"bond": "C-H", "radicals_formed": "C[C](C)n1ccc(F)n1 + hydrogen atom, [H]", "bond_dissociation_enthalpy_kj_per_mol": 386.1}
{"bond": "C-H", "radicals_formed": "CC(C)n1[c]cc(F)n1 + hydrogen atom, [H]", "bond_dissociation_enthalpy_kj_per_mol": 498.7}
{"bond": "C-H", "radicals_formed": "CC(C)n1c[c]c(F)n1 + hydrogen atom, [H]", "bond_dissociation_enthalpy_kj_per_mol": 510.9}

**OC=Cc1ccco1**

{"bond": "C-O", "radicals_formed": "hydroxyl radical, [OH] + [CH]=Cc1ccco1", "bond_dissociation_enthalpy_kj_per_mol": 475.9}
{"bond": "C-C", "radicals_formed": "[CH]=CO + [c]1ccco1", "bond_dissociation_enthalpy_kj_per_mol": 546.0}
{"bond": "O-H", "radicals_formed": "[O]C=Cc1ccco1 + hydrogen atom, [H]", "bond_dissociation_enthalpy_kj_per_mol": 319.8}
{"bond": "C-H", "radicals_formed": "O[C]=Cc1ccco1 + hydrogen atom, [H]", "bond_dissociation_enthalpy_kj_per_mol": 471.4}
{"bond": "C-H", "radicals_formed": "OC=[C]c1ccco1 + hydrogen atom, [H]", "bond_dissociation_enthalpy_kj_per_mol": 449.2}
{"bond": "C-H", "radicals_formed": "OC=Cc1[c]cco1 + hydrogen atom, [H]", "bond_dissociation_enthalpy_kj_per_mol": 503.8}
{"bond": "C-H", "radicals_formed": "OC=Cc1c[c]co1 + hydrogen atom, [H]", "bond_dissociation_enthalpy_kj_per_mol": 502.3}
{"bond": "C-H", "radicals_formed": "OC=Cc1cc[c]o1 + hydrogen atom, [H]", "bond_dissociation_enthalpy_kj_per_mol": 503.8}

**CC(=O)C1CCC(O)C1**

{"bond": "C-C", "radicals_formed": "methyl radical, [CH3] + O=[C]C1CCC(O)C1", "bond_dissociation_enthalpy_kj_per_mol": 360.8}
{"bond": "C-C", "radicals_formed": "acetyl radical, C[C]=O + OC1C[CH]CC1", "bond_dissociation_enthalpy_kj_per_mol": 346.4}
{"bond": "C-O", "radicals_formed": "CC(=O)C1C[CH]CC1 + hydroxyl radical, [OH]", "bond_dissociation_enthalpy_kj_per_mol": 401.1}
{"bond": "C-H", "radicals_formed": "[CH2]C(=O)C1CCC(O)C1 + hydrogen atom, [H]", "bond_dissociation_enthalpy_kj_per_mol": 402.4}
{"bond": "C-H", "radicals_formed": "CC(=O)[C]1CCC(O)C1 + hydrogen atom, [H]", "bond_dissociation_enthalpy_kj_per_mol": 370.9}
{"bond": "C-H", "radicals_formed": "CC(=O)C1[CH]CC(O)C1 + hydrogen atom, [H]", "bond_dissociation_enthalpy_kj_per_mol": 403.8}
{"bond": "C-H", "radicals_formed": "CC(=O)C1C[CH]C(O)C1 + hydrogen atom, [H]", "bond_dissociation_enthalpy_kj_per_mol": 409.7}
{"bond": "C-H", "radicals_formed": "CC(=O)C1CC[C](O)C1 + hydrogen atom, [H]", "bond_dissociation_enthalpy_kj_per_mol": 403.9}
{"bond": "O-H", "radicals_formed": "CC(=O)C1CCC([O])C1 + hydrogen atom, [H]", "bond_dissociation_enthalpy_kj_per_mol": 446.2}
{"bond": "C-H", "radicals_formed": "CC(=O)C1[CH]C(O)CC1 + hydrogen atom, [H]", "bond_dissociation_enthalpy_kj_per_mol": 416.2}